Bond dissociation enthalpies (calculated, isolated molecules, 298.15 K, ±0.5 kcal/mol)

**CS(=O)(=O)C=CP**

{"bond": "C-S", "radicals_formed": "methyl radical ([CH3]) + O=[S](=O)C=CP", "bond_dissociation_enthalpy_kcal_per_mol": 71.7}
{"bond": "C-S", "radicals_formed": "C[S](=O)=O + [CH]=CP", "bond_dissociation_enthalpy_kcal_per_mol": 79.2}
{"bond": "C-P", "radicals_formed": "[CH]=CS(C)(=O)=O + [PH2]", "bond_dissociation_enthalpy_kcal_per_mol": 82.1}
{"bond": "C-H", "radicals_formed": "[CH2]S(=O)(=O)C=CP + hydrogen atom ([H])", "bond_dissociation_enthalpy_kcal_per_mol": 104.0}
{"bond": "C-H", "radicals_formed": "CS(=O)(=O)[C]=CP + hydrogen atom ([H])", "bond_dissociation_enthalpy_kcal_per_mol": 109.9}
{"bond": "C-H", "radicals_formed": "CS(=O)(=O)C=[C]P + hydrogen atom ([H])", "bond_dissociation_enthalpy_kcal_per_mol": 103.1}
{"bond": "P-H", "radicals_formed": "CS(=O)(=O)C=C[PH] + hydrogen atom ([H])", "bond_dissociation_enthalpy_kcal_per_mol": 77.3}

**CP(C)C1CC1C#N**

{"bond": "C-P", "radicals_formed": "methyl radical ([CH3]) + C[P]C1CC1C#N", "bond_dissociation_enthalpy_kcal_per_mol": 75.2}
{"bond": "C-P", "radicals_formed": "C[P]C + N#CC1[CH]C1", "bond_dissociation_enthalpy_kcal_per_mol": 84.0}
{"bond": "C-C", "radicals_formed": "CP(C)C1[CH]C1 + [C]#N", "bond_dissociation_enthalpy_kcal_per_mol": 129.7}
{"bond": "C-H", "radicals_formed": "[CH2]P(C)C1CC1C#N + hydrogen atom ([H])", "bond_dissociation_enthalpy_kcal_per_mol": 98.9}
{"bond": "C-H", "radicals_formed": "CP(C)[C]1CC1C#N + hydrogen atom ([H])", "bond_dissociation_enthalpy_kcal_per_mol": 101.7}
{"bond": "C-H", "radicals_formed": "CP(C)C1[CH]C1C#N + hydrogen atom ([H])", "bond_dissociation_enthalpy_kcal_per_mol": 109.4}
{"bond": "C-H", "radicals_formed": "CP(C)C1C[C]1C#N + hydrogen atom ([H])", "bond_dissociation_enthalpy_kcal_per_mol": 103.1}

**NCCPc1ccncc1**

{"bond": "C-N", "radicals_formed": "amino radical ([NH2]) + [CH2]CPc1ccncc1", "bond_dissociation_enthalpy_kcal_per_mol": 84.1}
{"bond": "C-C", "radicals_formed": "[CH2]N + [CH2]Pc1ccncc1", "bond_dissociation_enthalpy_kcal_per_mol": 78.9}
{"bond": "C-P", "radicals_formed": "[CH2]CN + [PH]c1ccncc1", "bond_dissociation_enthalpy_kcal_per_mol": 69.2}
{"bond": "C-P", "radicals_formed": "NCC[PH] + [c]1ccncc1", "bond_dissociation_enthalpy_kcal_per_mol": 84.4}
{"bond": "N-H", "radicals_formed": "[NH]CCPc1ccncc1 + hydrogen atom ([H])", "bond_dissociation_enthalpy_kcal_per_mol": 99.3}
{"bond": "C-H", "radicals_formed": "N[CH]CPc1ccncc1 + hydrogen atom ([H])", "bond_dissociation_enthalpy_kcal_per_mol": 90.0}
{"bond": "C-H", "radicals_formed": "NC[CH]Pc1ccncc1 + hydrogen atom ([H])", "bond_dissociation_enthalpy_kcal_per_mol": 97.0}
{"bond": "P-H", "radicals_formed": "NCC[P]c1ccncc1 + hydrogen atom ([H])", "bond_dissociation_enthalpy_kcal_per_mol": 78.4}
{"bond": "C-H", "radicals_formed": "NCCPc1[c]cncc1 + hydrogen atom ([H])", "bond_dissociation_enthalpy_kcal_per_mol": 112.2}
{"bond": "C-H", "radicals_formed": "NCCPc1c[c]ncc1 + hydrogen atom ([H])", "bond_dissociation_enthalpy_kcal_per_mol": 106.8}

**OCCC(O)c1nc(Cl)co1**

{"bond": "C-O", "radicals_formed": "hydroxyl radical ([OH]) + [CH2]CC(O)c1nc(Cl)co1", "bond_dissociation_enthalpy_kcal_per_mol": 95.8}
{"bond": "C-C", "radicals_formed": "[CH2]O + [CH2]C(O)c1nc(Cl)co1", "bond_dissociation_enthalpy_kcal_per_mol": 90.0}
{"bond": "C-C", "radicals_formed": "[CH2]CO + O[CH]c1nc(Cl)co1", "bond_dissociation_enthalpy_kcal_per_mol": 74.6}
{"bond": "C-O", "radicals_formed": "OCC[CH]c1nc(Cl)co1 + hydroxyl radical ([OH])", "bond_dissociation_enthalpy_kcal_per_mol": 81.5}
{"bond": "C-C", "radicals_formed": "O[CH]CCO + Clc1co[c]n1", "bond_dissociation_enthalpy_kcal_per_mol": 107.7}
{"bond": "C-Cl", "radicals_formed": "OCCC(O)c1n[c]co1 + chlorine atom ([Cl])", "bond_dissociation_enthalpy_kcal_per_mol": 100.3}
{"bond": "O-H", "radicals_formed": "[O]CCC(O)c1nc(Cl)co1 + hydrogen atom ([H])", "bond_dissociation_enthalpy_kcal_per_mol": 106.0}
{"bond": "C-H", "radicals_formed": "O[CH]CC(O)c1nc(Cl)co1 + hydrogen atom ([H])", "bond_dissociation_enthalpy_kcal_per_mol": 95.4}
{"bond": "C-H", "radicals_formed": "OC[CH]C(O)c1nc(Cl)co1 + hydrogen atom ([H])", "bond_dissociation_enthalpy_kcal_per_mol": 101.7}
{"bond": "C-H", "radicals_formed": "OCC[C](O)c1nc(Cl)co1 + hydrogen atom ([H])", "bond_dissociation_enthalpy_kcal_per_mol": 80.2}
{"bond": "O-H", "radicals_formed": "[O]C(CCO)c1nc(Cl)co1 + hydrogen atom ([H])", "bond_dissociation_enthalpy_kcal_per_mol": 108.7}
{"bond": "C-H", "radicals_formed": "OCCC(O)c1nc(Cl)[c]o1 + hydrogen atom ([H])", "bond_dissociation_enthalpy_kcal_per_mol": 123.5}